Enthalpies of isomers of C8H14O2 (computed, gas phase, 298.15 K, from a machine-learned potential, ±0.2 kcal/mol)

isomer,enthalpy above the lowest of these (kcal/mol)
CC(=O)O/C=C\CC(C)C,0.0
CC(=O)O/C=C/CC(C)C,0.3